A distorted molecule, calculated positions (Å), relaxed positions (Å), forces (meV/Å, ±9) and work on the way back, half of force times distance (meV). Atoms in the order of the SMILES, hydrogens last

## CS[C@@H]1CC[C@@H](c2ccc(F)cc2)CC1

C1: at (2.580, 3.962, 1.541); relaxed (2.580, 3.962, 1.541); force (-17, -1, 5); work (0)
S2: at (0.801, 3.892, 1.269); relaxed (0.801, 3.892, 1.269); force (9, 2, 5); work (0)
C3: at (0.588, 2.116, 0.983); relaxed (0.588, 2.116, 0.983); force (0, -7, -9); work (0)
C4: at (1.191, 1.647, -0.336); relaxed (1.191, 1.647, -0.336); force (79, -6, -5); work (0)
C5: at (0.940, 0.157, -0.552); relaxed (0.940, 0.157, -0.552); force (303, 675, 72); work (0)
C6: at (-0.556, -0.166, -0.516); relaxed (-0.556, -0.166, -0.516); force (1465, 3271, 1831); work (0)
C7: at (-0.677, -1.549, -0.540); relaxed (-0.828, -1.630, -0.760); force (-6399, -3072, -9431); work (1645)
C8: at (-1.578, -2.036, -1.862); relaxed (-1.578, -2.036, -1.862); force (1700, 72, 2593); work (0)
C9: at (-1.841, -3.381, -2.106); relaxed (-1.841, -3.381, -2.106); force (21, 1719, -157); work (0)
C10: at (-1.341, -4.318, -1.224); relaxed (-1.341, -4.318, -1.224); force (869, -443, 1372); work (0)
F11: at (-1.589, -5.620, -1.446); relaxed (-1.589, -5.620, -1.446); force (-51, 42, -85); work (0)
C12: at (-0.591, -3.960, -0.118); relaxed (-0.591, -3.960, -0.118); force (-820, -897, -1140); work (0)
C13: at (-0.340, -2.612, 0.106); relaxed (-0.340, -2.612, 0.106); force (2603, -1046, 4107); work (0)
C14: at (-1.163, 0.320, 0.803); relaxed (-1.163, 0.320, 0.803); force (26, 692, 256); work (0)
C15: at (-0.904, 1.807, 1.026); relaxed (-0.904, 1.807, 1.026); force (-44, 9, 69); work (0)
H16: at (3.135, 3.694, 0.645); relaxed (3.135, 3.694, 0.645); force (10, -2, -9); work (0)
H17: at (2.819, 4.990, 1.805); relaxed (2.819, 4.990, 1.805); force (-5, -10, 4); work (0)
H18: at (2.866, 3.310, 2.364); relaxed (2.866, 3.310, 2.364); force (3, 11, -10); work (0)
H19: at (1.080, 1.595, 1.812); relaxed (1.080, 1.595, 1.812); force (-2, -1, 3); work (0)
H20: at (0.736, 2.223, -1.147); relaxed (0.736, 2.223, -1.147); force (0, 9, -5); work (0)
H21: at (2.263, 1.850, -0.361); relaxed (2.263, 1.850, -0.361); force (-1, 24, -2); work (0)
H22: at (1.364, -0.164, -1.506); relaxed (1.364, -0.164, -1.506); force (-49, -24, 7); work (0)
H23: at (1.450, -0.416, 0.227); relaxed (1.450, -0.416, 0.227); force (-35, 8, 1); work (0)
H24: at (-1.033, 0.396, -1.326); relaxed (-1.033, 0.396, -1.326); force (-82, -574, -53); work (0)
H25: at (-1.965, -1.290, -2.543); relaxed (-1.965, -1.290, -2.543); force (68, 141, 81); work (0)
H26: at (-2.423, -3.701, -2.958); relaxed (-2.423, -3.701, -2.958); force (-25, 27, -43); work (0)
H27: at (-0.218, -4.725, 0.546); relaxed (-0.218, -4.725, 0.546); force (10, 93, 7); work (0)
H28: at (0.245, -2.327, 0.970); relaxed (0.245, -2.327, 0.970); force (345, -719, 618); work (0)
H29: at (-0.728, -0.251, 1.629); relaxed (-0.728, -0.251, 1.629); force (9, 8, -34); work (0)
H30: at (-2.235, 0.120, 0.811); relaxed (-2.235, 0.120, 0.811); force (15, -35, -35); work (0)
H31: at (-1.322, 2.128, 1.981); relaxed (-1.322, 2.128, 1.981); force (-2, 17, -2); work (0)
H32: at (-1.406, 2.387, 0.244); relaxed (-1.406, 2.387, 0.244); force (-8, 16, -9); work (0)

Sum of the work: 1645 meV. Energy above the relaxed shape: 1888 meV